Conformers (calculated, gas phase, atoms numbered as in the SMILES, hydrogens last, from a machine-learned potential, ±0.1 kcal/mol):

CCO[C@@H]1CCN[C@H](C)[C@H]1O:

{"conformer": "1", "shape": "C1-C2-O3-C4 -176°; C2-O3-C4-C5 -74°; C8-C10-O11-H28 169°; O3 on C4 equatorial; C9 on C8 equatorial; O11 on C10 equatorial; hydrogen bond O11-H···O3 2.26 Å", "delta_e_kcal_per_mol": 0.00}
{"conformer": "2", "shape": "C1-C2-O3-C4 -177°; C2-O3-C4-C5 -76°; C8-C10-O11-H28 168°; O3 on C4 equatorial; C9 on C8 equatorial; O11 on C10 equatorial; hydrogen bond O11-H···O3 2.25 Å", "delta_e_kcal_per_mol": 0.50}
{"conformer": "3", "shape": "C1-C2-O3-C4 -85°; C2-O3-C4-C5 -84°; C8-C10-O11-H28 170°; O3 on C4 equatorial; C9 on C8 equatorial; O11 on C10 equatorial; hydrogen bond O11-H···O3 2.29 Å", "delta_e_kcal_per_mol": 1.05}
{"conformer": "4", "shape": "C1-C2-O3-C4 175°; C2-O3-C4-C5 54°; C8-C10-O11-H28 154°; O3 on C4 equatorial; C9 on C8 equatorial; O11 on C10 equatorial; hydrogen bond O11-H···O3 2.22 Å", "delta_e_kcal_per_mol": 2.74}

C=C[C@@H](NC(=O)c1ccccc1)C(N)=O:

{"conformer": "1", "shape": "C1-C2-C3-N4 24°; C2-C3-N4-C5 -151°; C3-N4-C5-O6 -3°; N4-C5-C7-C8 -20°; C2-C3-C13-N14 169°; hydrogen bond N14-H···O6 2.01 Å", "delta_e_kcal_per_mol": 0.00}
{"conformer": "2", "shape": "C1-C2-C3-N4 117°; C2-C3-N4-C5 -84°; C3-N4-C5-O6 9°; N4-C5-C7-C8 -163°; C2-C3-C13-N14 56°", "delta_e_kcal_per_mol": 0.10}
{"conformer": "3", "shape": "C1-C2-C3-N4 107°; C2-C3-N4-C5 -153°; C3-N4-C5-O6 -5°; N4-C5-C7-C8 157°; C2-C3-C13-N14 163°; hydrogen bond N14-H···O6 2.01 Å", "delta_e_kcal_per_mol": 0.39}
{"conformer": "4", "shape": "C1-C2-C3-N4 -117°; C2-C3-N4-C5 -158°; C3-N4-C5-O6 10°; N4-C5-C7-C8 -17°; C2-C3-C13-N14 105°", "delta_e_kcal_per_mol": 2.14}

CC(C)C(=O)/C=C/[C@@H](O)[N+](=O)[O-]:

{"conformer": "1", "shape": "C1-C2-C4-O5 109°; C2-C4-C6-C7 176°; C6-C7-C8-O9 5°; C7-C8-O9-H23 86°; C7-C8-N10-O11 75°; hydrogen bond O9-H···O12 2.06 Å", "delta_e_kcal_per_mol": 0.00}
{"conformer": "2", "shape": "C1-C2-C4-O5 -107°; C2-C4-C6-C7 178°; C6-C7-C8-O9 4°; C7-C8-O9-H23 84°; C7-C8-N10-O11 76°; hydrogen bond O9-H···O12 2.08 Å", "delta_e_kcal_per_mol": 0.01}
{"conformer": "3", "shape": "C1-C2-C4-O5 23°; C2-C4-C6-C7 3°; C6-C7-C8-O9 4°; C7-C8-O9-H23 77°; C7-C8-N10-O11 76°", "delta_e_kcal_per_mol": 0.36}
{"conformer": "4", "shape": "C1-C2-C4-O5 -23°; C2-C4-C6-C7 -5°; C6-C7-C8-O9 7°; C7-C8-O9-H23 76°; C7-C8-N10-O11 -102°", "delta_e_kcal_per_mol": 0.41}
{"conformer": "5", "shape": "C1-C2-C4-O5 119°; C2-C4-C6-C7 -180°; C6-C7-C8-O9 7°; C7-C8-O9-H23 80°; C7-C8-N10-O11 -100°", "delta_e_kcal_per_mol": 0.89}

CC(C)C(=O)/C=C\[C@@H](O)[N+](=O)[O-]:

{"conformer": "1", "shape": "C1-C2-C4-O5 -111°; C2-C4-C6-C7 -148°; C6-C7-C8-O9 -49°; C7-C8-O9-H23 44°; C7-C8-N10-O11 -98°; hydrogen bond O9-H···O5 1.72 Å", "delta_e_kcal_per_mol": 0.00}
{"conformer": "2", "shape": "C1-C2-C4-O5 -15°; C2-C4-C6-C7 173°; C6-C7-C8-O9 -22°; C7-C8-O9-H23 42°; C7-C8-N10-O11 73°; hydrogen bond O9-H···O5 1.69 Å", "delta_e_kcal_per_mol": 0.20}
{"conformer": "3", "shape": "C1-C2-C4-O5 107°; C2-C4-C6-C7 -178°; C6-C7-C8-O9 157°; C7-C8-O9-H23 171°; C7-C8-N10-O11 -158°", "delta_e_kcal_per_mol": 1.39}
{"conformer": "4", "shape": "C1-C2-C4-O5 -108°; C2-C4-C6-C7 -173°; C6-C7-C8-O9 155°; C7-C8-O9-H23 171°; C7-C8-N10-O11 25°", "delta_e_kcal_per_mol": 1.49}
{"conformer": "5", "shape": "C1-C2-C4-O5 114°; C2-C4-C6-C7 -173°; C6-C7-C8-O9 156°; C7-C8-O9-H23 173°; C7-C8-N10-O11 22°", "delta_e_kcal_per_mol": 2.42}

C[C@@]1(NC(F)(F)F)C[C@@H]2CCC[C@@H]2N1:

{"conformer": "1", "shape": "C1-C2-N3-C4 -49°; C2-N3-C4-F5 -42°", "delta_e_kcal_per_mol": 0.00}
{"conformer": "2", "shape": "C1-C2-N3-C4 57°; C2-N3-C4-F5 163°", "delta_e_kcal_per_mol": 0.50}
{"conformer": "3", "shape": "C1-C2-N3-C4 77°; C2-N3-C4-F5 -167°", "delta_e_kcal_per_mol": 0.52}
{"conformer": "4", "shape": "C1-C2-N3-C4 153°; C2-N3-C4-F5 53°", "delta_e_kcal_per_mol": 1.97}

C[C@@]1(NC(F)(F)F)C[C@@H]2CCC[C@H]2N1:

{"conformer": "1", "shape": "C1-C2-N3-C4 -51°; C2-N3-C4-F5 -43°", "delta_e_kcal_per_mol": 0.00}
{"conformer": "2", "shape": "C1-C2-N3-C4 -48°; C2-N3-C4-F5 -41°", "delta_e_kcal_per_mol": 1.41}
{"conformer": "3", "shape": "C1-C2-N3-C4 91°; C2-N3-C4-F5 77°", "delta_e_kcal_per_mol": 1.50}
{"conformer": "4", "shape": "C1-C2-N3-C4 86°; C2-N3-C4-F5 86°", "delta_e_kcal_per_mol": 2.20}